Geometry, calculated (isolated molecules, Å, at the energy minimum):

19
C7H9FN2
H -2.571 0.025 -2.134
C -1.524 0.062 -1.872
H 1.243 1.002 1.512
N 0.035 -4.265 2.017
H -0.818 -0.343 -2.586
C 0.520 -0.868 1.539
H 0.705 2.375 -1.638
N 0.553 0.416 1.073
C 0.743 2.150 -0.575
C 0.045 -3.219 1.514
H 0.941 0.053 -0.960
H 0.895 -0.984 2.548
H 0.099 2.835 -0.024
H -1.831 0.964 0.003
C 0.052 -1.948 0.878
C 0.330 0.711 -0.329
H -0.344 -1.890 -0.122
C -1.117 0.574 -0.714
F 2.044 2.349 -0.131
SMILES: C=C[C@@H](CF)N/C=C/C#N

21
C7H10FNO2
O -2.430 1.910 -2.808
H 2.115 -0.492 0.415
H 1.302 -2.669 -0.305
H -0.729 1.133 1.550
C -1.720 1.137 -1.958
C 0.541 0.757 -1.139
H 1.591 1.024 -1.132
C -0.122 0.696 2.332
F 1.879 -2.812 1.618
H 0.063 2.215 -2.593
H -0.290 1.036 3.342
O -2.273 0.285 -1.275
C 1.013 -2.289 0.673
H -3.346 1.620 -2.720
C -0.312 1.436 -1.953
H 0.004 -2.622 0.917
C 0.801 -0.226 2.069
C 1.094 -0.767 0.695
H 1.395 -0.650 2.868
H -0.785 -0.457 -0.270
N 0.209 -0.263 -0.326
SMILES: C=C[C@@H](CF)N/C=C\C(=O)O

24
C8H12FNO2
H 2.827 3.629 -2.323
H -0.925 -1.926 -2.252
C 1.300 2.119 0.074
H -1.823 -0.729 -0.334
H 3.423 3.494 -0.645
C -0.050 0.521 1.267
H 0.443 -2.669 0.397
H -1.907 -3.045 1.654
N -0.808 -0.591 1.498
F -3.329 -1.629 1.692
C -0.276 -2.202 -0.267
H 0.135 1.135 2.139
O 1.546 2.838 1.017
H -2.875 -2.865 0.166
H 1.960 4.429 -0.982
H 0.377 0.351 -0.824
C 0.495 0.901 0.095
H -1.407 -0.534 2.304
C 2.542 3.560 -1.279
H 0.531 -3.040 -2.021
C -2.374 -2.334 0.972
O 1.757 2.372 -1.172
C -0.222 -2.404 -1.581
C -1.340 -1.379 0.406
SMILES: C=C[C@@H](CF)N/C=C/C(=O)OC

30
C10H18FN
C 1.088 -0.515 -0.439
H -4.136 1.385 1.284
H -0.556 1.718 2.068
H -0.939 -0.929 -2.325
N -0.078 -0.321 1.681
H -0.952 -0.031 -0.191
C 2.239 0.422 -2.411
C -2.330 0.546 1.973
F 0.613 0.640 4.174
H 2.016 -0.734 0.086
H -1.072 -0.453 4.140
C -0.007 -0.259 0.283
C -0.158 -0.223 -2.608
C -0.883 0.703 2.333
H -2.682 2.525 1.346
H 1.709 -2.041 -3.445
H 1.960 1.443 -2.148
H 3.200 0.203 -1.944
H -1.276 1.310 4.364
C -0.731 0.534 3.830
H 2.538 -2.257 -1.900
H -0.048 -0.261 -3.692
C 1.170 -0.569 -1.943
H -2.744 -0.446 2.116
H 0.839 -2.712 -2.057
H 2.368 0.366 -3.493
C 1.589 -1.982 -2.362
C -3.091 1.537 1.511
H -0.486 0.781 -2.338
H 0.838 -0.379 2.105
SMILES: C=C[C@@H](CF)N/C=C/C(C)(C)C

30
C10H18FN
H 0.156 0.492 0.935
C -0.846 -0.825 -1.118
C 2.561 1.851 -0.864
H 3.255 1.895 1.771
C 3.654 1.537 -1.557
H -1.938 0.866 0.817
C 2.011 1.013 0.250
H 1.686 2.719 1.526
C -1.880 -1.142 -0.056
H -3.390 -1.653 -1.527
C 0.213 -0.008 -1.021
H -2.423 -3.028 -0.982
F 1.640 1.018 2.595
H -0.982 -1.297 -2.083
H -2.010 -2.096 1.884
C -2.904 -2.103 -0.660
H 2.015 2.763 -1.078
H -0.732 -2.745 0.848
H -3.366 -0.119 1.144
C 2.198 1.757 1.555
N 0.585 0.779 0.070
H -3.673 -2.354 0.071
H 4.032 2.185 -2.334
H -0.512 -1.203 1.666
H -3.118 0.591 -0.457
C -2.615 0.126 0.391
H 0.854 0.123 -1.884
C -1.241 -1.832 1.156
H 2.576 0.073 0.308
H 4.194 0.619 -1.366
SMILES: C=C[C@@H](CF)N/C=C\C(C)(C)C